Torsional profiles, calculated (isolated molecules, the rest relaxed at each angle, atoms numbered as in the SMILES, hydrogens last, machine-learned potential, ±0.1 kcal/mol):

C#CCC=N

| C2-C3-C4-N5 angle (degrees) | torsional energy (kcal/mol) |
| --- | --- |
| 0 | 0.0 |
| 60 | 3.4 |
| 120 | 1.9 |
| 180 | 2.8 |
| 240 | 1.9 |
| 300 | 3.4 |

C#Cc1ccc(CC=C)o1

| C6-C7-C8-C9 angle (degrees) | torsional energy (kcal/mol) |
| --- | --- |
| 0 | 0.0 |
| 60 | 2.0 |
| 120 | 0.0 |
| 180 | 1.9 |
| 240 | 0.0 |
| 300 | 2.0 |

Cc1cccc(CCl)c1

| C5-C6-C7-Cl8 angle (degrees) | torsional energy (kcal/mol) |
| --- | --- |
| 0 | 1.2 |
| 60 | 0.3 |
| 120 | 0.2 |
| 180 | 1.2 |
| 240 | 0.2 |
| 300 | 0.3 |